# Computed bond strengths (gas phase, 298.15 K, machine-learned potential, ±2 kJ/mol)

## NCNC(=O)CC(=O)O

| bond | radicals formed | bond dissociation enthalpy (kJ/mol) |
| --- | --- | --- |
| C-N | amino radical ([NH2]) + [CH2]NC(=O)CC(=O)O | 351 |
| C-N | [CH2]N + [NH]C(=O)CC(=O)O | 397 |
| C-N | [NH]CN + O=[C]CC(=O)O | 420 |
| C-C | NCN[C]=O + [CH2]C(=O)O | 353 |
| C-C | [CH2]C(=O)NCN + O=[C]O | 375 |
| C-O | NCNC(=O)C[C]=O + hydroxyl radical ([OH]) | 461 |
| N-H | [NH]CNC(=O)CC(=O)O + hydrogen atom ([H]) | 427 |
| C-H | N[CH]NC(=O)CC(=O)O + hydrogen atom ([H]) | 392 |
| N-H | NC[N]C(=O)CC(=O)O + hydrogen atom ([H]) | 463 |
| C-H | NCNC(=O)[CH]C(=O)O + hydrogen atom ([H]) | 388 |
| O-H | NCNC(=O)CC([O])=O + hydrogen atom ([H]) | 467 |

## NCNC(=O)CCO

| bond | radicals formed | bond dissociation enthalpy (kJ/mol) |
| --- | --- | --- |
| C-N | amino radical ([NH2]) + [CH2]NC(=O)CCO | 348 |
| C-N | [CH2]N + [NH]C(=O)CCO | 391 |
| C-N | [NH]CN + O=[C]CCO | 412 |
| C-C | NCN[C]=O + [CH2]CO | 380 |
| C-C | [CH2]C(=O)NCN + [CH2]O | 360 |
| C-O | [CH2]CC(=O)NCN + hydroxyl radical ([OH]) | 405 |
| N-H | [NH]CNC(=O)CCO + hydrogen atom ([H]) | 426 |
| C-H | N[CH]NC(=O)CCO + hydrogen atom ([H]) | 391 |
| N-H | NC[N]C(=O)CCO + hydrogen atom ([H]) | 455 |
| C-H | NCNC(=O)[CH]CO + hydrogen atom ([H]) | 402 |
| C-H | NCNC(=O)C[CH]O + hydrogen atom ([H]) | 399 |
| O-H | NCNC(=O)CC[O] + hydrogen atom ([H]) | 449 |